**Bonds broken and formed (calculated, isolated molecules, 298.15 K, bond dissociation enthalpies in kJ/mol, ±2 kJ/mol)**

C=CCC(O)C(C)=O + Cl (hydrogen chloride) → C=CC(Cl)C(O)C(C)=O + [H][H] (hydrogen): ΔH 64.7 kJ/mol
  broken: C-H in C=CCC(O)C(C)=O 363.2, Cl-H in Cl (hydrogen chloride) 431.1
  formed: C-Cl in C=CC(Cl)C(O)C(C)=O 294.2, H-H in [H][H] (hydrogen) 435.4

CCc1cocc1S + CCl (chloromethane) → CCC (propane) + Sc1cocc1Cl: ΔH 11.7 kJ/mol
  broken: C-C in CCc1cocc1S 459.1, C-Cl in CCl (chloromethane) 349.7
  formed: C-C in CCC (propane) 372.4, C-Cl in Sc1cocc1Cl 424.7